Computed geometry (gas phase, Å, at the energy minimum)

26
C8H15NO2
H -0.410 -0.271 2.950
O -1.594 0.540 -2.800
C -0.483 0.185 -2.436
C 1.453 -0.587 2.033
H -2.377 1.074 1.061
H -0.244 -2.021 0.685
C -0.011 -0.212 1.935
N -0.234 -0.273 -1.187
C 0.705 0.216 -3.368
H 1.984 0.145 2.648
H 0.713 -0.455 -0.896
H -2.184 -0.658 -0.643
C -1.461 1.082 0.465
H -1.704 -1.523 1.533
H 1.556 -1.571 2.498
H 0.853 1.238 -3.709
H -1.546 1.868 -0.281
H 0.629 1.506 0.779
H 1.620 -0.146 -2.902
O 2.013 -0.613 0.718
C -0.822 -1.156 1.010
H 2.942 -0.833 0.786
H 0.478 -0.395 -4.239
H -0.365 1.947 2.162
C -0.237 1.209 1.372
C -1.273 -0.296 -0.173

Structure: CC(=O)N[C@@H]1CC[C@H](CO)C1

35
C14H19NO
C 0.840 -1.708 -1.128
H -1.378 -2.559 1.472
H 1.982 -1.133 1.841
H -0.645 -3.222 -0.731
H -1.776 -0.450 -0.417
H 0.665 0.677 -0.264
C -0.918 1.308 2.540
C 0.451 -0.524 -2.017
C 0.500 1.925 -1.873
H 1.079 -0.431 -2.901
H -1.510 0.035 -2.798
C -0.142 -0.844 1.726
C -1.003 -0.831 -2.378
N 0.561 0.715 -1.264
H -2.517 -1.862 -1.159
C -1.581 -1.316 -1.050
H 1.675 3.510 -1.088
H -1.020 -1.633 -3.119
H -1.737 1.981 2.751
H 1.622 -1.435 -0.420
C 0.391 1.700 2.799
H 2.453 1.103 2.757
C 1.433 0.815 2.543
H 0.514 2.867 0.086
C 0.668 3.117 -0.962
H -0.034 3.889 -1.265
C -1.179 0.049 2.012
C -0.467 -2.186 -0.438
C -0.421 -2.184 1.102
H -2.201 -0.251 1.824
H 1.241 -2.503 -1.754
H 0.344 -2.892 1.425
O 0.348 2.042 -3.079
C 1.165 -0.445 2.017
H 0.596 2.678 3.209

Structure: CC(=O)N[C@@H]1CC[C@H](Cc2ccccc2)C1

30
C9H18N2O
C -2.064 0.811 -2.230
H 2.071 1.015 0.779
C 0.016 0.029 -1.324
N 0.566 -0.416 2.328
H 1.028 0.369 2.751
H -0.314 -0.168 -3.973
C 1.538 0.277 -1.193
O -0.889 -2.116 2.625
H -0.584 1.570 -4.219
C 1.888 0.055 0.291
H -2.480 0.995 -1.242
C -0.498 0.085 0.112
H -0.116 -1.796 5.129
H 0.963 1.004 -3.590
H -2.506 1.524 -2.924
H 2.773 -0.562 0.439
H -2.354 -0.203 -2.547
C -0.256 -0.876 4.568
H -1.446 -0.423 0.267
H 1.755 1.301 -1.493
H 0.613 -1.646 0.694
C -0.232 -1.203 3.095
C -0.112 0.837 -3.568
H 2.107 -0.386 -1.843
N -0.622 0.991 -2.215
H -1.238 -0.479 4.818
C 0.634 -0.574 0.893
H -0.595 1.131 0.420
H -0.150 -0.994 -1.707
H 0.503 -0.153 4.859

Structure: CC(=O)N[C@@H]1CC[C@H](N(C)C)C1

23
C7H13NO2
N 0.569 1.128 0.756
H -1.407 -2.890 0.075
C 2.827 1.807 0.185
C 1.635 0.914 -0.044
H 0.495 -1.467 0.691
C -1.574 -1.824 0.216
H 3.686 1.182 0.415
H -2.550 -1.684 0.689
C -0.666 0.356 0.696
O -0.465 -1.504 -1.927
H -0.553 -1.321 2.103
H -2.362 0.857 -0.570
H 3.041 2.341 -0.737
H 0.339 -1.053 -1.630
H -1.316 0.811 1.442
H -0.823 0.963 -1.419
H -2.443 -1.228 -1.697
C -1.382 0.393 -0.680
H 2.677 2.524 0.990
C -1.536 -1.070 -1.116
H 0.642 1.856 1.441
O 1.651 0.048 -0.912
C -0.485 -1.136 1.032

Structure: CC(=O)N[C@@H]1CC[C@H](O)C1

34
C10H21NOSi
H -5.037 1.475 -1.143
H 3.825 -1.107 0.288
C -0.750 -0.142 0.684
H 3.724 -0.947 2.042
H -0.773 0.944 0.779
H 2.602 2.395 2.409
H 2.750 2.206 -0.688
C 3.669 -0.396 1.101
H 0.855 2.204 2.290
H 0.637 -1.258 1.929
C 1.797 1.659 2.371
H 1.157 -2.817 0.255
Si 2.027 0.484 0.935
H 1.012 1.937 -0.808
N -2.511 -0.471 -1.067
O -2.417 1.748 -1.466
H 1.792 1.122 3.321
H -5.013 -0.268 -1.486
C -1.107 -0.578 -0.738
H -4.682 0.909 -2.769
C 1.974 1.439 -0.672
H -3.098 -1.279 -0.973
H 1.521 -1.567 -0.915
H -0.562 0.050 -1.446
H 4.497 0.314 1.084
C 0.639 -0.782 0.945
H 2.138 0.789 -1.533
C -3.070 0.720 -1.401
C -0.579 -2.002 -0.806
H -1.501 -0.545 1.368
H -0.544 -2.397 -1.820
H -1.223 -2.652 -0.205
C 0.799 -1.874 -0.154
C -4.547 0.689 -1.712

Structure: CC(=O)N[C@@H]1CC[C@@H]([Si](C)(C)C)C1

31
C12H16N2O
H 1.488 3.379 -3.211
C 0.426 1.846 -2.198
N -0.796 1.269 -2.306
H 0.387 -0.492 -0.920
C -0.668 -0.635 -0.693
C 0.193 -1.419 1.564
C -0.860 -0.640 0.829
H -1.263 1.312 -3.192
H -0.994 -1.563 -1.160
H -1.837 -1.074 1.065
C 0.973 2.457 -3.465
C 0.883 -3.187 3.039
H 1.867 -0.258 0.843
H 0.203 2.660 -4.207
H -1.315 1.039 2.159
C 2.481 -1.837 2.157
O 1.055 1.853 -1.151
H -2.767 1.462 0.286
H 0.125 1.249 1.153
H -1.160 -2.805 2.504
H 3.533 -1.592 2.085
C 1.544 -1.088 1.459
H -2.416 0.264 -1.606
H 0.643 -4.029 3.676
N 2.176 -2.877 2.941
C -0.130 -2.498 2.380
H -1.423 2.511 -0.154
C -1.704 1.479 0.042
H 1.702 1.771 -3.894
C -0.890 0.855 1.174
C -1.458 0.586 -1.201

Structure: CC(=O)N[C@@H]1CC[C@H](c2ccncc2)C1